Calculated positions (Å) and forces (eV/Å, ±0.009), a distorted molecule. Atoms in the order of the SMILES, hydrogens last

# S[C@H]1C=CCC[C@@H]1Oc1ccccc1

Energy above the relaxed shape: 2.065 eV

S1: at (1.655, -2.877, 0.044); force (0.408, 1.345, -0.077)
C2: at (0.479, -1.469, -0.541); force (4.584, -0.691, -0.050)
C3: at (-0.194, -1.992, -1.672); force (-6.239, -0.520, -1.942)
C4: at (-1.620, -2.104, -1.725); force (3.080, 1.393, 1.677)
C5: at (-2.430, -1.627, -0.405); force (-0.358, -2.844, -4.206)
C6: at (-1.534, -1.723, 0.776); force (-1.142, 2.566, 1.201)
C7: at (-0.226, -0.931, 0.578); force (-5.765, 0.692, -0.443)
O8: at (-0.745, 0.422, 0.271); force (0.237, -1.944, -0.103)
C9: at (0.199, 1.345, 0.322); force (0.181, 3.409, 0.715)
C10: at (1.455, 1.162, 0.876); force (2.121, 2.720, -0.843)
C11: at (2.392, 2.282, 0.895); force (-1.201, 0.487, 0.648)
C12: at (1.983, 3.610, 0.552); force (-1.381, -1.582, 0.120)
C13: at (0.627, 3.860, 0.130); force (0.480, -4.526, 0.019)
C14: at (-0.237, 2.694, -0.007); force (4.136, 0.260, 1.141)
H15: at (0.725, -3.783, 0.173); force (-0.731, -0.601, 0.047)
H16: at (1.227, -0.711, -0.816); force (0.010, -0.327, -0.330)
H17: at (0.319, -2.227, -2.576); force (0.662, -0.183, -0.217)
H18: at (-2.113, -2.417, -2.662); force (0.220, 0.163, 0.780)
H19: at (-2.931, -0.695, -0.684); force (0.420, 0.116, 0.679)
H20: at (-3.238, -2.410, -0.396); force (0.486, 0.791, 0.595)
H21: at (-2.160, -1.284, 1.610); force (1.195, -0.534, -0.387)
H22: at (-1.270, -2.715, 1.002); force (0.072, -1.393, 0.279)
H23: at (0.236, -0.924, 1.485); force (1.796, 0.214, 2.124)
H24: at (1.902, 0.251, 1.167); force (-0.084, -0.971, 0.275)
H25: at (3.399, 2.131, 1.378); force (-1.178, 0.105, -0.838)
H26: at (2.671, 4.412, 0.680); force (0.392, 0.457, -0.054)
H27: at (0.252, 4.770, -0.246); force (-0.116, 1.066, 0.011)
H28: at (-1.180, 2.784, -0.391); force (-2.287, 0.329, -0.819)

Bond to hydrogen, length, relaxed length, force on H away from its neighbour:
S1–H15 1.305 1.338 0.943
C2–H16 1.100 1.092 -0.136
C3–H17 1.066 1.082 0.543
C4–H18 1.104 1.083 -0.806
C5–H19 1.094 1.093 -0.267
C5–H20 1.125 1.091 -0.895
C6–H21 1.131 1.089 -1.154
C6–H22 1.051 1.093 1.393
C7–H23 1.018 1.090 2.709
C10–H24 1.056 1.079 0.878
C11–H25 1.127 1.081 -1.426
C12–H26 1.064 1.080 0.591
C13–H27 1.054 1.081 0.958
C14–H28 1.022 1.081 2.447